# Isomers, calculated (gas phase, 298.15 K)

## C12H21NO (±3 kJ/mol)

isomer	ΔH relative to the lowest isomer listed (kJ/mol)
C=C[C@H](C[C@H](C=C)C(C)C)NC(C)=O	89
CC(=O)[C@@]1(C)[C@@H](NC(C)C)C[C@H]2C[C@H]21	109
CCO[C@@H]1C[C@@]23CCC[C@@H]2NCC[C@@H]13	123
C1CC[C@@H]2N[C@@H]3OCCC[C@H]3C[C@H]2C1	0
C[C@@]12CCCC[C@@H]1CO[C@H]1NCC[C@H]12	27
C1CC[C@H]2NCCC[C@@]23CCO[C@H]3C1	58
CN1CC[C@@H]2CCCCCC[C@]21C=O	106
C1CC[C@@H]2CCCN[C@]23CC[C@@H]3OC1	148

## C8H16O2Si (±0.9 kJ/mol)

isomer	ΔH relative to the lowest isomer listed (kJ/mol)
C/C(O)=C\C(=O)C[Si](C)(C)C	45
C/C(O)=C/C(=O)C[Si](C)(C)C	0

## C12H21BFNO7 (±1.3 kJ/mol)

isomer	ΔH relative to the lowest isomer listed (kJ/mol)
CC(C)OB(OCCO)[C@@]1(F)CCC[C@@H](C(=O)O)[C@@H]1[N+](=O)[O-]	0
CC(C)OB(OCCO)[C@@]1(F)CCC[C@H](C(=O)O)[C@@H]1[N+](=O)[O-]	17
CC(C)OB(OCCO)[C@@]1(F)CCC[C@@H](C(=O)O)[C@H]1[N+](=O)[O-]	2
CC(C)OB(OCCO)[C@@]1(F)CCC[C@H](C(=O)O)[C@H]1[N+](=O)[O-]	0

## C19H31NO3Si (±1.4 kJ/mol)

isomer	ΔH relative to the lowest isomer listed (kJ/mol)
CCO[C@@](C)(C[C@H]1C[C@]1(NC)[Si](C)(C)C)C(=O)Oc1ccccc1	5
CCO[C@@](C)(C[C@H]1C[C@@]1(NC)[Si](C)(C)C)C(=O)Oc1ccccc1	11
CCO[C@@](C)(C[C@@H]1C[C@]1(NC)[Si](C)(C)C)C(=O)Oc1ccccc1	7
CCO[C@@](C)(C[C@@H]1C[C@@]1(NC)[Si](C)(C)C)C(=O)Oc1ccccc1	0